Relaxed molecules: calculated positions (Å); atoms in no particular order

atom x y z
H1 -4.087 2.159 3.234
H2 -0.861 -0.561 -1.590
O3 -2.100 1.922 3.030
N4 -2.398 1.523 0.313
C5 2.550 -0.378 0.253
C6 3.809 -0.683 -0.254
H7 4.935 -1.948 -1.575
H8 -1.593 2.129 0.364
C9 -3.218 1.965 2.582
H10 -4.090 2.673 0.787
N11 -0.078 1.337 -0.965
C12 2.840 -2.431 -1.591
H13 -0.413 1.741 -1.829
H14 0.917 1.185 -1.077
C15 1.585 -2.122 -1.083
C16 1.424 -1.091 -0.155
H17 0.719 -2.690 -1.401
H18 2.949 -3.236 -2.304
C19 -2.144 0.270 -0.140
H20 2.438 0.417 0.980
C21 -3.551 1.783 1.121
H22 4.672 -0.121 0.075
H23 -0.519 -1.628 0.578
H24 0.127 -0.129 1.253
C25 -0.743 0.065 -0.700
C26 3.958 -1.709 -1.180
C27 0.052 -0.730 0.344
H28 -4.233 0.935 1.022
O29 -2.945 -0.648 -0.092

Bonds of each atom but hydrogen, with their lengths:
O3: C9 1.205
N4: H8 1.009, C19 1.356, C21 1.432
C5: C6 1.391, C16 1.394, H20 1.083
C6: C5 1.391, H22 1.081, C26 1.390
C9: H1 1.104, O3 1.205, C21 1.509
N11: H13 1.011, H14 1.013, C25 1.460
C12: C15 1.389, H18 1.081, C26 1.393
C15: C12 1.389, C16 1.396, H17 1.083
C16: C5 1.394, C15 1.396, C27 1.504
C19: N4 1.356, C25 1.523, O29 1.219
C21: N4 1.432, C9 1.509, H10 1.093, H28 1.093
C25: H2 1.094, N11 1.460, C19 1.523, C27 1.534
C26: C6 1.390, H7 1.081, C12 1.393
C27: C16 1.504, H23 1.090, H24 1.092, C25 1.534
O29: C19 1.219

Double bonds: O3=C9, C19=O29
Aromatic bonds: C5:C6, C5:C16, C6:C26, C12:C15, C12:C26, C15:C16

SMILES: N[C@@H](Cc1ccccc1)C(=O)NCC=O

Atoms in the order of the SMILES: N11, C25, C27, C16, C15, C12, C26, C6, C5, C19, O29, N4, C21, C9, O3


atom x y z
C1 -1.085 -0.629 -0.124
H2 -2.046 -1.135 0.007
H3 1.346 1.866 1.128
C4 -0.173 -0.944 1.013
H5 -1.991 1.117 -1.128
C6 1.130 -0.726 -1.753
S7 -0.506 -1.454 -1.677
C8 -1.281 0.830 -0.363
H9 -0.810 2.811 0.099
C10 0.364 1.462 1.402
H11 1.139 -0.294 2.502
H12 0.086 1.999 2.315
H13 1.041 0.354 -1.852
C14 0.484 -0.001 1.690
O15 -0.321 -2.887 -1.341
H16 1.681 -0.996 -0.854
H17 1.607 -1.150 -2.633
C18 -0.623 1.768 0.320
H19 -0.045 -1.991 1.253

Bonds of each atom but hydrogen, with their lengths:
C1: H2 1.094, C4 1.491, S7 1.851, C8 1.491
C4: C1 1.491, C14 1.334, H19 1.082
C6: S7 1.792, H13 1.088, H16 1.088, H17 1.087
S7: C1 1.851, C6 1.792, O15 1.483
C8: C1 1.491, H5 1.082, C18 1.334
C10: H3 1.097, H12 1.095, C14 1.496, C18 1.496
C14: C4 1.334, C10 1.496, H11 1.084
O15: S7 1.483
C18: C8 1.334, H9 1.082, C10 1.496

Double bonds: C4=C14, S7=O15, C8=C18

SMILES: C[S@@](=O)C1C=CCC=C1

Atoms in the order of the SMILES: C6, S7, O15, C1, C8, C18, C10, C14, C4


atom x y z
H1 -1.905 0.435 -0.292
N2 -0.095 -1.453 1.432
H3 1.719 1.921 1.307
C4 -0.875 0.123 -0.133
C5 0.274 -0.767 -2.319
O6 1.168 -0.120 2.822
H7 0.474 -0.522 -3.353
H8 -0.161 1.318 -1.822
C9 0.406 -0.256 1.901
H10 -0.984 1.305 1.692
O11 -1.427 -2.260 -0.253
O12 1.225 -0.219 -1.387
O13 0.518 2.837 -0.031
H14 -0.042 -1.779 -2.112
C15 -0.217 0.846 1.062
C16 0.771 1.955 0.751
C17 -0.873 -1.342 0.295
H18 0.126 -2.341 1.853
C19 -0.100 0.317 -1.416

Bonds of each atom but hydrogen, with their lengths:
N2: C9 1.380, C17 1.382, H18 1.007
C4: H1 1.088, C15 1.544, C17 1.526, C19 1.511
C5: H7 1.081, O12 1.440, H14 1.080, C19 1.460
O6: C9 1.203
C9: N2 1.380, O6 1.203, C15 1.519
O11: C17 1.204
O12: C5 1.440, C19 1.430
O13: C16 1.206
C15: C4 1.544, C9 1.519, H10 1.094, C16 1.517
C16: H3 1.100, O13 1.206, C15 1.517
C17: N2 1.382, C4 1.526, O11 1.204
C19: C4 1.511, C5 1.460, H8 1.082, O12 1.430

Double bonds: O6=C9, O11=C17, O13=C16

SMILES: O=C[C@@H]1C(=O)NC(=O)[C@@H]1[C@@H]1CO1

Atoms in the order of the SMILES: O13, C16, C15, C9, O6, N2, C17, O11, C4, C19, C5, O12